Calculated geometry (isolated molecules, Å, at the energy minimum):

32
C11H18O2S
H -5.08 0.57 0.05
H -1.65 -0.33 0.79
C 0.09 -1.71 -0.84
H 1.97 1.41 1.36
H 4.01 -0.08 1.00
H 3.87 2.53 -1.66
C 4.20 0.45 0.07
H 2.30 2.07 -2.32
C 2.20 1.90 0.41
H 0.63 -2.39 -1.50
H -3.71 -2.57 0.46
H 4.86 1.29 0.27
H 1.27 2.29 -0.01
H 3.70 1.02 -2.57
C -1.16 -2.06 -0.46
C 0.80 -0.51 -0.45
C 2.89 0.95 -0.56
S -4.18 -0.65 1.85
O -3.38 0.47 2.25
O -4.76 -1.51 2.84
H 2.51 -0.97 -1.57
C -5.49 -0.04 0.84
C 2.04 -0.25 -0.89
C -3.25 -1.64 0.76
H -6.13 0.55 1.50
H -1.57 -3.00 -0.83
C -2.01 -1.27 0.40
H -6.05 -0.88 0.44
H 0.32 0.18 0.23
C 3.21 1.69 -1.86
H 2.85 2.75 0.62
H 4.71 -0.24 -0.61
SMILES: CC(C)(C)/C=C/C=C\C=C\S(C)(=O)=O